## Geometry and vibrations, calculated (gas phase, Å, at the energy minimum)

### CC(=O)ONC(=S)NN(C)C, C5H11N3O2S

Harmonic vibrations (cm^-1): 52, 65, 78, 85, 91, 96, 167, 250, 258, 283, 332, 344, 389, 440, 460, 473, 543, 587, 600, 629, 687, 743, 839, 888, 902, 1021, 1042, 1065, 1067, 1124, 1138, 1192, 1238, 1260, 1271, 1288, 1350, 1406, 1443, 1461, 1481, 1485, 1490, 1494, 1500, 1508, 1517, 1534, 1830, 2979, 2985, 3067, 3099, 3104, 3148, 3148, 3155, 3185, 3505, 3513
Zero-point energy: 110.6 kcal/mol
Entropy at 298.15 K (vibrations below 60 cm^-1 counted as 60): 471.9 J/(mol K)
Rotational constants (GHz): 1.477, 0.637, 0.528

22
CC(=O)ONC(=S)NN(C)C C5H11N3O2S
C -1.463 2.489 -2.752
C -0.830 1.450 -1.888
O -1.119 0.290 -1.813
O 0.175 2.018 -1.143
N 0.686 1.150 -0.183
C -0.125 0.962 0.917
S -1.302 1.995 1.421
N 0.213 -0.154 1.617
N 0.867 -1.213 0.961
C 1.894 -1.759 1.837
C -0.110 -2.223 0.562
H -0.727 3.213 -3.089
H -2.203 3.011 -2.146
H -1.954 2.010 -3.591
H 1.011 0.279 -0.589
H -0.437 -0.383 2.361
H 1.468 -2.178 2.757
H 2.418 -2.549 1.304
H 2.595 -0.972 2.095
H -0.827 -1.771 -0.119
H 0.411 -3.029 0.052
H -0.639 -2.637 1.431

### CC(=O)ONC(=S)N[S@@](C)=O, C4H8N2O3S2

Harmonic vibrations (cm^-1): 23, 31, 57, 72, 83, 101, 143, 221, 226, 282, 316, 337, 348, 405, 466, 484, 491, 588, 621, 668, 694, 710, 768, 887, 948, 958, 974, 997, 1052, 1072, 1152, 1220, 1242, 1319, 1338, 1410, 1452, 1458, 1463, 1480, 1486, 1488, 1829, 3046, 3069, 3148, 3158, 3166, 3186, 3482, 3557
Zero-point energy: 84.6 kcal/mol
Entropy at 298.15 K (vibrations below 60 cm^-1 counted as 60): 485.6 J/(mol K)
Rotational constants (GHz): 1.306, 0.481, 0.379

19
CC(=O)ONC(=S)N[S@@](C)=O C4H8N2O3S2
C -0.931 -2.704 2.134
C -0.211 -2.536 0.835
O 0.649 -3.237 0.382
O -0.676 -1.428 0.179
N -0.006 -1.208 -1.058
C 0.650 0.010 -1.123
S 1.848 0.239 -2.233
N 0.171 0.968 -0.311
S 0.973 2.475 -0.060
C 0.204 3.346 -1.420
O 0.333 2.974 1.163
H -1.997 -2.543 2.000
H -0.561 -1.962 2.840
H -0.737 -3.698 2.518
H 0.607 -1.998 -1.247
H -0.518 0.754 0.399
H -0.869 3.353 -1.243
H 0.465 2.838 -2.346
H 0.605 4.357 -1.408

### CC(C)(C)NC(=S)NC=O, C6H12N2OS

Harmonic vibrations (cm^-1): 50, 110, 117, 149, 208, 228, 241, 274, 287, 291, 348, 360, 379, 421, 473, 557, 639, 667, 732, 742, 772, 872, 945, 947, 970, 1023, 1031, 1057, 1059, 1104, 1196, 1261, 1272, 1296, 1402, 1402, 1411, 1431, 1432, 1479, 1496, 1498, 1501, 1513, 1530, 1564, 1613, 1749, 3033, 3035, 3041, 3044, 3111, 3116, 3118, 3132, 3148, 3149, 3440, 3614
Zero-point energy: 115.9 kcal/mol
Entropy at 298.15 K (vibrations below 60 cm^-1 counted as 60): 433.1 J/(mol K)
Rotational constants (GHz): 1.366, 0.944, 0.636

22
CC(C)(C)NC(=S)NC=O C6H12N2OS
C -1.963 -0.658 -0.160
C -0.602 -0.593 0.522
C -0.760 -0.011 1.923
C 0.012 -1.988 0.568
N 0.205 0.305 -0.326
C 1.468 0.683 -0.159
S 2.538 0.272 1.042
N 1.944 1.555 -1.158
C 1.298 2.051 -2.251
O 0.147 1.818 -2.566
H -2.626 -1.307 0.410
H -2.418 0.331 -0.218
H -1.874 -1.062 -1.169
H -1.204 0.983 1.873
H 0.198 0.056 2.430
H -1.420 -0.655 2.504
H 0.110 -2.392 -0.440
H 0.991 -1.972 1.037
H -0.642 -2.645 1.141
H -0.249 0.694 -1.148
H 2.902 1.827 -1.010
H 1.944 2.709 -2.843